**Heart of single atoms of B and N, B10N10, calculated**

Start (Å):
N -0.03 1.69 0.03
B 0.84 3.16 0.04
N 2.19 4.07 -0.01
B 3.81 3.82 0.06
N 5.14 2.74 0.03
B 5.40 1.25 -0.08
N 5.01 -0.25 0.01
B 4.04 -1.57 -0.00
N 2.80 -2.80 0.00
B 1.47 -3.89 -0.01
N 0.43 -5.12 -0.01
B -1.45 -3.87 -0.01
N -2.85 -2.74 0.01
B -3.90 -1.68 0.02
N -4.95 -0.18 -0.02
B -5.39 1.32 -0.07
N -5.07 2.81 0.06
B -3.75 3.96 -0.01
N -2.19 4.03 0.05
B -0.72 3.23 -0.12

Relaxed: B10N10
Energy released: 4463 kJ/mol, ±2%

* * *

**Stick-man of single atoms of O and Si, Si10O10**

Start (Å):
O (1.98, 0.00, 0.07); Si (1.02, 1.69, -0.01); O (-0.96, 1.70, 0.04); Si (-1.99, 0.08, 0.04); O (-0.94, -1.73, 0.09); Si (1.05, -1.62, -0.00); O (-0.02, -3.98, -0.02); Si (-0.01, -5.92, 0.02); O (0.05, -7.78, 0.05); Si (-4.53, -1.94, -0.01); O (-2.90, -2.68, 0.02); Si (-1.36, -3.35, 0.00); O (3.12, -1.89, -0.11); Si (4.62, -0.84, 0.01); O (-3.22, -13.00, -0.10); Si (-2.28, -11.55, -0.07); O (-1.42, -9.96, -0.06); Si (1.34, -10.08, -0.03); O (2.38, -11.54, 0.06); Si (3.23, -12.93, -0.05)

Relaxed: Si10O10
Energy released: 651 kcal/mol, ±2%

Relaxed positions (Å):
O -0.60 -3.86 -0.75
Si 0.99 -0.69 -0.50
O -0.60 -1.17 -0.69
Si -1.32 -2.51 -0.13
O -0.83 -2.66 1.52
Si 0.35 -4.69 0.34
O -0.86 -5.28 1.50
Si -1.27 -6.91 1.77
O -0.30 -7.63 0.66
Si -3.65 -3.07 0.20
O -3.16 -3.77 1.60
Si -1.76 -3.75 2.57
O 1.53 -1.77 0.60
Si 1.15 -2.90 1.79
O 1.30 -8.59 -4.26
Si 1.51 -8.16 -2.83
O 0.42 -7.32 -1.92
Si 0.73 -6.88 -0.38
O 2.26 -7.45 -0.08
Si 3.27 -8.30 -1.07